**Electron affinities of radicals (computed, isolated molecules, 298.15 K, ±1.9 kJ/mol)**

{"radical": "N#C[C]1CCCNCC1", "anion": "N#C[C-]1CCCNCC1", "electron_affinity_kj_per_mol": 122}
{"radical": "N#CC1CCC[N]CC1", "anion": "N#CC1CCC[N-]CC1", "electron_affinity_kj_per_mol": 122}
{"radical": "N#C[C]1CCCOC1", "anion": "N#C[C-]1CCCOC1", "electron_affinity_kj_per_mol": 152}
{"radical": "N#C[C]1CCCOCC1", "anion": "N#C[C-]1CCCOCC1", "electron_affinity_kj_per_mol": 134}
{"radical": "N#C[C]1CCOCN1", "anion": "N#C[C-]1CCOCN1", "electron_affinity_kj_per_mol": 126}
{"radical": "N#CC1CCOC[N]1", "anion": "N#CC1CCOC[N-]1", "electron_affinity_kj_per_mol": 195}
{"radical": "N#CC1C[N]CC1S", "anion": "N#CC1C[N-]CC1S", "electron_affinity_kj_per_mol": 154}
{"radical": "N#CC1CNCC1[S]", "anion": "N#CC1CNCC1[S-]", "electron_affinity_kj_per_mol": 275}
{"radical": "N#C[C]1CNCO1", "anion": "N#C[C-]1CNCO1", "electron_affinity_kj_per_mol": 116}
{"radical": "N#CC1C[N]CO1", "anion": "N#CC1C[N-]CO1", "electron_affinity_kj_per_mol": 170}
{"radical": "N#C[C]1SCC1O", "anion": "N#C[C-]1SCC1O", "electron_affinity_kj_per_mol": 176}
{"radical": "N#CC1SCC1[O]", "anion": "N#CC1SCC1[O-]", "electron_affinity_kj_per_mol": 302}
{"radical": "N#C[CH]C1CCCCN1", "anion": "N#C[CH-]C1CCCCN1", "electron_affinity_kj_per_mol": 156}
{"radical": "N#CCC1CCCC[N]1", "anion": "N#CCC1CCCC[N-]1", "electron_affinity_kj_per_mol": 139}
{"radical": "N#C[CH]Nc1nnns1", "anion": "N#C[CH-]Nc1nnns1", "electron_affinity_kj_per_mol": 229}
{"radical": "N#CC[N]c1nnns1", "anion": "N#CC[N-]c1nnns1", "electron_affinity_kj_per_mol": 353}
{"radical": "N#C[CH]c1cccnn1", "anion": "N#C[CH-]c1cccnn1", "electron_affinity_kj_per_mol": 243}